Reaction enthalpies from bond strengths (calculated, isolated molecules, 298.15 K, bond dissociation enthalpies in kcal/mol, machine-learned potential, ±0.6 kcal/mol):

CC(=O)Nc1ccc2cccc(N)c2c1 + ClCl (chlorine) -> CC(=O)Nc1ccc2cccc(Cl)c2c1 + NCl: ΔH 4.0 kcal/mol
  broken: C-N in CC(=O)Nc1ccc2cccc(N)c2c1 104.9, Cl-Cl in ClCl (chlorine) 57.8
  formed: C-Cl in CC(=O)Nc1ccc2cccc(Cl)c2c1 97.4, N-Cl in NCl 61.3

CC(C)CNC(=O)CC#N + CCl (chloromethane) -> CC(=O)NCC(C)C + N#CCCl: ΔH 5.0 kcal/mol
  broken: C-C in CC(C)CNC(=O)CC#N 80.7, C-Cl in CCl (chloromethane) 83.6
  formed: C-C in CC(=O)NCC(C)C 88.2, C-Cl in N#CCCl 71.1